Conformers, computed (isolated molecules, atoms numbered as in the SMILES, hydrogens last, ±0.004 eV)

**N#C[C@H]1CCNc2sncc2C1**

| conformer | shape | ΔE (eV) |
| --- | --- | --- |
| 1 | differs in other angles | 0.000 |
| 2 | differs in other angles | 0.007 |
| 3 | differs in other angles | 0.071 |
| 4 | differs in other angles | 0.139 |
| 5 | differs in other angles | 0.142 |

**c1ccc2cc(NC[C@H]3CC[C@H]4CCC[C@H]4SC3)ncc2c1**

| conformer | shape | ΔE (eV) |
| --- | --- | --- |
| 1 | C5-C6-N7-C8 -15°; C6-N7-C8-C9 -67°; N7-C8-C9-C10 169° | 0.000 |
| 2 | C5-C6-N7-C8 -18°; C6-N7-C8-C9 177°; N7-C8-C9-C10 168° | 0.015 |
| 3 | C5-C6-N7-C8 -167°; C6-N7-C8-C9 -87°; N7-C8-C9-C10 171° | 0.039 |
| 4 | C5-C6-N7-C8 176°; C6-N7-C8-C9 -94°; N7-C8-C9-C10 -64° | 0.114 |
| 5 | C5-C6-N7-C8 161°; C6-N7-C8-C9 176°; N7-C8-C9-C10 169° | 0.119 |

**OCCO[C@H](F)n1nnc(Br)n1**

| conformer | shape | ΔE (eV) |
| --- | --- | --- |
| 1 | H13-O1-C2-C3 67°; O1-C2-C3-O4 -66°; C2-C3-O4-C5 132°; C3-O4-C5-F6 58°; O4-C5-N7-N8 100° | 0.000 |
| 2 | H13-O1-C2-C3 -63°; O1-C2-C3-O4 64°; C2-C3-O4-C5 -170°; C3-O4-C5-F6 -68°; O4-C5-N7-N8 -126° | 0.000 |
| 3 | H13-O1-C2-C3 -56°; O1-C2-C3-O4 69°; C2-C3-O4-C5 -144°; C3-O4-C5-F6 -167°; O4-C5-N7-N8 -138° | 0.011 |
| 4 | H13-O1-C2-C3 62°; O1-C2-C3-O4 -63°; C2-C3-O4-C5 173°; C3-O4-C5-F6 -171°; O4-C5-N7-N8 -132° | 0.030 |
| 5 | H13-O1-C2-C3 -164°; O1-C2-C3-O4 73°; C2-C3-O4-C5 -75°; C3-O4-C5-F6 -141°; O4-C5-N7-N8 7° | 0.049 |